Geometry and vibrations (computed, gas phase, Å, at the energy minimum)

C[S@@](=O)NC(=O)NCC#N, C4H7N3O2S:

17
C[S@@](=O)NC(=O)NCC#N C4H7N3O2S
C -2.99 -0.72 -0.79
S -1.44 -1.19 -0.01
O -1.23 -2.60 -0.34
N -0.50 -0.19 -0.98
C 0.81 0.16 -0.65
O 1.61 0.48 -1.50
N 1.11 0.10 0.69
C 2.38 0.60 1.14
C 2.31 2.00 1.61
N 2.22 3.08 1.99
H -3.17 0.33 -0.62
H -3.76 -1.33 -0.33
H -2.92 -0.95 -1.85
H -0.60 -0.31 -1.98
H 0.36 0.01 1.35
H 3.08 0.54 0.31
H 2.75 -0.02 1.96

Frequencies (harmonic, cm-1): 25, 37, 67, 100, 140, 223, 241, 270, 292, 336, 360, 405, 448, 464, 555, 582, 692, 717, 772, 829, 919, 931, 964, 976, 1060, 1166, 1175, 1275, 1317, 1341, 1366, 1394, 1456, 1468, 1472, 1566, 1788, 2297, 3050, 3089, 3146, 3156, 3173, 3534, 3630
Zero-point energy: 325 kJ/mol
Entropy at 298.15 K (vibrations below 60 cm^-1 counted as 60): 441.8 J/(mol K)
Rotational constants (GHz): 2.408, 0.543, 0.523

C[S@@](=O)NC(=O)NCc1ccccc1, C9H12N2O2S:

26
C[S@@](=O)NC(=O)NCc1ccccc1 C9H12N2O2S
C 2.21 3.17 2.55
S 1.21 2.30 1.35
O 1.43 2.95 0.06
N 2.22 0.91 1.37
C 1.81 -0.23 0.65
O 2.01 -1.35 1.08
N 1.23 0.05 -0.54
C 0.72 -1.00 -1.40
C -0.77 -1.22 -1.23
C -1.66 -0.89 -2.24
C -3.03 -1.08 -2.07
C -3.51 -1.60 -0.88
C -2.62 -1.93 0.14
C -1.26 -1.75 -0.03
H 2.17 2.66 3.51
H 1.78 4.17 2.64
H 3.23 3.23 2.16
H 2.56 0.64 2.28
H 1.20 1.02 -0.85
H 1.27 -1.91 -1.15
H 0.94 -0.74 -2.43
H -1.28 -0.48 -3.17
H -3.71 -0.82 -2.87
H -4.57 -1.75 -0.75
H -3.00 -2.34 1.07
H -0.57 -2.01 0.76

Frequencies (harmonic, cm-1): 13, 22, 40, 62, 118, 131, 190, 215, 228, 254, 305, 315, 379, 410, 410, 467, 492, 528, 580, 600, 628, 678, 704, 714, 768, 778, 813, 830, 864, 907, 936, 954, 972, 992, 1009, 1018, 1034, 1050, 1106, 1141, 1143, 1173, 1200, 1240, 1275, 1302, 1330, 1340, 1345, 1367, 1395, 1458, 1468, 1484, 1490, 1534, 1592, 1635, 1655, 1769, 3047, 3070, 3126, 3156, 3167, 3170, 3176, 3186, 3196, 3207, 3567, 3569
Zero-point energy: 541 kJ/mol
Entropy at 298.15 K (vibrations below 60 cm^-1 counted as 60): 495.4 J/(mol K)
Rotational constants (GHz): 1.155, 0.310, 0.292

C[S@@](=O)NC(=O)NN, C2H7N3O2S:

15
C[S@@](=O)NC(=O)NN C2H7N3O2S
C -1.54 -2.33 -0.03
S -1.17 -0.65 -0.56
O -2.13 0.22 0.13
N 0.31 -0.63 0.24
C 1.15 0.50 0.23
O 2.25 0.47 0.72
N 0.61 1.58 -0.41
N 1.36 2.78 -0.41
H -0.80 -3.01 -0.43
H -1.57 -2.35 1.06
H -2.53 -2.56 -0.43
H 0.49 -1.25 1.01
H -0.38 1.74 -0.29
H 1.97 2.75 -1.22
H 1.98 2.75 0.40

Frequencies (harmonic, cm-1): 63, 92, 128, 203, 219, 227, 272, 306, 354, 394, 415, 507, 601, 681, 709, 768, 856, 956, 960, 982, 1056, 1150, 1222, 1326, 1335, 1355, 1373, 1460, 1475, 1540, 1708, 1781, 3049, 3156, 3171, 3472, 3554, 3564, 3582
Zero-point energy: 299 kJ/mol
Entropy at 298.15 K (vibrations below 60 cm^-1 counted as 60): 398.7 J/(mol K)
Rotational constants (GHz): 3.642, 1.070, 0.877

C[S@@](=O)NC(=O)NOc1ccccc1, C8H10N2O3S:

24
C[S@@](=O)NC(=O)NOc1ccccc1 C8H10N2O3S
C -1.19 3.54 1.76
S 0.16 3.59 0.59
O 1.40 3.52 1.36
N -0.04 1.97 0.02
C -0.96 1.73 -0.96
O -1.88 2.48 -1.23
N -0.87 0.47 -1.57
O 0.42 -0.08 -1.55
C 0.48 -1.30 -0.90
C -0.60 -1.91 -0.27
C -0.40 -3.13 0.36
C 0.85 -3.74 0.36
C 1.92 -3.11 -0.27
C 1.74 -1.89 -0.90
H -0.98 2.75 2.47
H -1.21 4.51 2.25
H -2.11 3.37 1.21
H 0.81 1.43 0.04
H -1.20 0.51 -2.52
H -1.57 -1.43 -0.28
H -1.23 -3.61 0.85
H 0.99 -4.69 0.86
H 2.90 -3.57 -0.27
H 2.56 -1.39 -1.40

Frequencies (harmonic, cm-1): 21, 28, 46, 85, 97, 133, 185, 235, 254, 282, 310, 334, 364, 416, 417, 472, 500, 509, 581, 619, 635, 699, 702, 703, 766, 793, 824, 841, 876, 915, 953, 974, 984, 1002, 1004, 1017, 1043, 1092, 1106, 1152, 1171, 1180, 1232, 1245, 1326, 1331, 1349, 1425, 1454, 1464, 1473, 1493, 1526, 1645, 1650, 1762, 3047, 3158, 3168, 3189, 3196, 3206, 3215, 3235, 3555, 3580
Zero-point energy: 474 kJ/mol
Entropy at 298.15 K (vibrations below 60 cm^-1 counted as 60): 491.2 J/(mol K)
Rotational constants (GHz): 1.203, 0.299, 0.277

C[S@@](=O)NC(=O)NS, C2H6N2O2S2:

14
C[S@@](=O)NC(=O)NS C2H6N2O2S2
C -0.36 -2.34 -0.81
S -1.21 -1.15 0.23
O -0.93 -1.57 1.61
N -0.17 0.12 -0.20
C -0.60 1.41 0.07
O -1.76 1.72 0.22
N 0.41 2.36 0.11
S 2.06 2.09 0.10
H 0.68 -2.39 -0.49
H -0.44 -2.04 -1.85
H -0.84 -3.29 -0.63
H 0.82 -0.06 -0.11
H 0.07 3.29 0.31
H 2.26 1.86 1.42

Frequencies (harmonic, cm-1): 38, 72, 103, 123, 223, 238, 293, 314, 373, 413, 485, 539, 559, 602, 707, 763, 844, 888, 958, 973, 1018, 1057, 1162, 1244, 1338, 1384, 1456, 1460, 1478, 1788, 2617, 3048, 3153, 3169, 3521, 3619
Zero-point energy: 251 kJ/mol
Entropy at 298.15 K (vibrations below 60 cm^-1 counted as 60): 410.0 J/(mol K)
Rotational constants (GHz): 2.517, 0.820, 0.708

C[S@@](=O)NC(=O)Nc1ccc(C(F)(F)F)cc1, C9H9F3N2O2S:

26
C[S@@](=O)NC(=O)Nc1ccc(C(F)(F)F)cc1 C9H9F3N2O2S
C 3.19 -2.30 -0.95
S 2.23 -3.47 0.02
O 2.11 -2.84 1.35
N 0.77 -3.33 -0.79
C -0.09 -2.22 -0.88
O -1.00 -2.22 -1.67
N 0.22 -1.24 0.02
C -0.42 0.00 0.15
C -0.08 0.76 1.28
C -0.64 2.01 1.48
C -1.55 2.51 0.56
C -2.12 3.89 0.74
F -2.22 4.21 2.04
F -1.34 4.83 0.18
F -3.33 4.01 0.20
C -1.88 1.77 -0.57
C -1.32 0.51 -0.78
H 4.18 -2.25 -0.48
H 2.71 -1.32 -0.91
H 3.27 -2.66 -1.97
H 0.42 -4.16 -1.22
H 0.86 -1.51 0.76
H 0.62 0.35 2.00
H -0.39 2.58 2.36
H -2.59 2.16 -1.28
H -1.60 -0.07 -1.64

Frequencies (harmonic, cm-1): 7, 28, 36, 60, 83, 84, 146, 147, 209, 214, 250, 271, 283, 334, 362, 393, 410, 414, 424, 427, 509, 517, 571, 585, 601, 643, 698, 702, 735, 746, 760, 787, 843, 861, 866, 885, 963, 972, 979, 994, 1022, 1035, 1093, 1112, 1139, 1173, 1204, 1207, 1270, 1291, 1340, 1345, 1353, 1360, 1372, 1447, 1459, 1466, 1564, 1605, 1661, 1670, 1786, 3052, 3163, 3164, 3181, 3208, 3214, 3254, 3431, 3625
Zero-point energy: 479 kJ/mol
Entropy at 298.15 K (vibrations below 60 cm^-1 counted as 60): 541.8 J/(mol K)
Rotational constants (GHz): 1.170, 0.158, 0.148